Calculated conformers (isolated molecules, atoms numbered as in the SMILES, hydrogens last, ±0.4 kJ/mol)

**N#C[C@H]1C[C@H]2NC[C@H]2[C@@H]1CN**

| conformer | shape | ΔE (kJ/mol) |
| --- | --- | --- |
| 1 | C8-C9-C10-N11 -177°; C9-C10-N11-H23 174° | 0.0 |
| 2 | C8-C9-C10-N11 61°; C9-C10-N11-H23 68° | 2.0 |
| 3 | C8-C9-C10-N11 63°; C9-C10-N11-H23 -56° | 4.9 |
| 4 | C8-C9-C10-N11 166°; C9-C10-N11-H23 63° | 5.9 |
| 5 | C8-C9-C10-N11 65°; C9-C10-N11-H23 69° | 8.1 |

**N#C[C@H]1C[C@@H]2NC[C@H]2[C@@H]1CN**

| conformer | shape | ΔE (kJ/mol) |
| --- | --- | --- |
| 1 | C8-C9-C10-N11 -52°; C9-C10-N11-H23 -164° | 0.0 |
| 2 | C8-C9-C10-N11 -168°; C9-C10-N11-H23 -62° | 1.9 |
| 3 | C8-C9-C10-N11 178°; C9-C10-N11-H23 61° | 7.3 |
| 4 | C8-C9-C10-N11 -50°; C9-C10-N11-H23 -66° | 8.1 |

**N#C[C@H]1C[C@@H]2NC[C@@H]2[C@H]1CN**

| conformer | shape | ΔE (kJ/mol) |
| --- | --- | --- |
| 1 | C8-C9-C10-N11 60°; C9-C10-N11-H23 85° | 0.0 |
| 2 | C8-C9-C10-N11 -162°; C9-C10-N11-H23 167° | 3.5 |
| 3 | C8-C9-C10-N11 -166°; C9-C10-N11-H23 -65° | 3.7 |
| 4 | C8-C9-C10-N11 -70°; C9-C10-N11-H23 -61° | 4.8 |
| 5 | C8-C9-C10-N11 55°; C9-C10-N11-H23 -76° | 8.5 |

**C[P@](CBr)C1CNC1**

| conformer | shape | ΔE (kJ/mol) |
| --- | --- | --- |
| 1 | C1-P2-C3-Br4 -51°; C1-P2-C5-C6 -83° | 0.0 |
| 2 | C1-P2-C3-Br4 -54°; C1-P2-C5-C6 21° | 1.8 |
| 3 | C1-P2-C3-Br4 -51°; C1-P2-C5-C6 -178° | 3.2 |
| 4 | C1-P2-C3-Br4 166°; C1-P2-C5-C6 159° | 9.5 |
| 5 | C1-P2-C3-Br4 76°; C1-P2-C5-C6 167° | 9.8 |